# Bond dissociation enthalpies (computed, isolated molecules, 298.15 K, machine-learned potential, ±0.02 eV)

## C#CCC=NC(=O)CB(O)O

bond	radicals formed	bond dissociation enthalpy (eV)
B-O	C#CCC=NC(=O)C[B]O + hydroxyl radical ([OH])	6.508
C-H	[C]#CCC=NC(=O)CB(O)O + hydrogen atom ([H])	5.804
O-H	C#CCC=NC(=O)CB([O])O + hydrogen atom ([H])	5.029
C-C	[C]#C + [CH2]C=NC(=O)CB(O)O	4.851
C-B	C#CCC=NC([CH2])=O + O[B]O	4.473
C-H	C#CC[C]=NC(=O)CB(O)O + hydrogen atom ([H])	4.328
C-H	C#CCC=NC(=O)[CH]B(O)O + hydrogen atom ([H])	4.038
C-H	C#C[CH]C=NC(=O)CB(O)O + hydrogen atom ([H])	3.474
C-C	C#C[CH2] + [CH]=NC(=O)CB(O)O	3.446
C-N	C#CCC=[N] + O=[C]CB(O)O	3.383
C-C	C#CCC=N[C]=O + [CH2]B(O)O	3.175

## C#CCC=NC(=O)CC1CC1

bond	radicals formed	bond dissociation enthalpy (eV)
C-H	[C]#CCC=NC(=O)CC1CC1 + hydrogen atom ([H])	5.794
C-C	[C]#C + [CH2]C=NC(=O)CC1CC1	4.870
C-H	C#CCC=NC(=O)CC1[CH]C1 + hydrogen atom ([H])	4.732
C-H	C#CCC=NC(=O)C[C]1CC1 + hydrogen atom ([H])	4.640
C-H	C#CC[C]=NC(=O)CC1CC1 + hydrogen atom ([H])	4.302
C-C	C#CCC=NC([CH2])=O + [CH]1CC1	4.047
C-H	C#CCC=NC(=O)[CH]C1CC1 + hydrogen atom ([H])	3.823
C-H	C#C[CH]C=NC(=O)CC1CC1 + hydrogen atom ([H])	3.556
C-C	C#C[CH2] + [CH]=NC(=O)CC1CC1	3.447
C-N	C#CCC=[N] + O=[C]CC1CC1	3.332
C-C	C#CCC=N[C]=O + [CH2]C1CC1	3.033

## C#CCC=NC(C)=O

bond	radicals formed	bond dissociation enthalpy (eV)
C-H	[C]#CCC=NC(C)=O + hydrogen atom ([H])	5.795
C-C	[C]#C + [CH2]C=NC(C)=O	4.861
C-H	C#CC[C]=NC(C)=O + hydrogen atom ([H])	4.297
C-H	C#CCC=NC([CH2])=O + hydrogen atom ([H])	4.203
C-H	C#C[CH]C=NC(C)=O + hydrogen atom ([H])	3.483
C-C	C#C[CH2] + [CH]=NC(C)=O	3.444
C-N	C#CCC=[N] + acetyl radical (C[C]=O)	3.322
C-C	C#CCC=N[C]=O + methyl radical ([CH3])	3.189

## C#CCCC(=O)N=Cc1ccc(C)cc1

bond	radicals formed	bond dissociation enthalpy (eV)
C-H	[C]#CCCC(=O)N=Cc1ccc(C)cc1 + hydrogen atom ([H])	5.776
C-C	[C]#C + [CH2]CC(=O)N=Cc1ccc(C)cc1	5.422
C-H	C#CCCC(=O)N=Cc1[c]cc(C)cc1 + hydrogen atom ([H])	4.910
C-H	C#CCCC(=O)N=Cc1c[c]c(C)cc1 + hydrogen atom ([H])	4.904
C-C	[CH]=NC(=O)CCC#C + Cc1cc[c]cc1	4.735
C-C	C#CCCC(=O)N=Cc1cc[c]cc1 + methyl radical ([CH3])	4.506
C-H	C#CCCC(=O)N=[C]c1ccc(C)cc1 + hydrogen atom ([H])	4.318
C-H	C#CC[CH]C(=O)N=Cc1ccc(C)cc1 + hydrogen atom ([H])	4.054
C-H	C#C[CH]CC(=O)N=Cc1ccc(C)cc1 + hydrogen atom ([H])	3.877
C-H	C#CCCC(=O)N=Cc1ccc([CH2])cc1 + hydrogen atom ([H])	3.829
C-N	C#CCC[C]=O + Cc1ccc(C=[N])cc1	3.439
C-C	C#C[CH2] + [CH2]C(=O)N=Cc1ccc(C)cc1	3.200
C-C	C#CC[CH2] + Cc1ccc(C=N[C]=O)cc1	2.936

## C#CCCC(=O)N=Cc1ccncc1

bond	radicals formed	bond dissociation enthalpy (eV)
C-H	[C]#CCCC(=O)N=Cc1ccncc1 + hydrogen atom ([H])	5.781
C-C	[C]#C + [CH2]CC(=O)N=Cc1ccncc1	5.410
C-H	C#CCCC(=O)N=Cc1[c]cncc1 + hydrogen atom ([H])	4.937
C-H	C#CCCC(=O)N=Cc1c[c]ncc1 + hydrogen atom ([H])	4.668
C-C	[CH]=NC(=O)CCC#C + [c]1ccncc1	4.593
C-H	C#CCCC(=O)N=[C]c1ccncc1 + hydrogen atom ([H])	4.356
C-H	C#CC[CH]C(=O)N=Cc1ccncc1 + hydrogen atom ([H])	4.042
C-H	C#C[CH]CC(=O)N=Cc1ccncc1 + hydrogen atom ([H])	3.873
C-N	C#CCC[C]=O + [N]=Cc1ccncc1	3.406
C-C	C#C[CH2] + [CH2]C(=O)N=Cc1ccncc1	3.185
C-C	C#CC[CH2] + O=[C]N=Cc1ccncc1	2.868

## C=C(C)CC(=O)N=CC=O

bond	radicals formed	bond dissociation enthalpy (eV)
C-H	[CH]=C(C)CC(=O)N=CC=O + hydrogen atom ([H])	4.874
C-C	C=[C]CC(=O)N=CC=O + methyl radical ([CH3])	4.384
C-H	C=C(C)CC(=O)N=[C]C=O + hydrogen atom ([H])	4.186
C-C	C=[C]C + [CH2]C(=O)N=CC=O	4.053
C-H	[CH2]C(=C)CC(=O)N=CC=O + hydrogen atom ([H])	3.845
C-H	C=C(C)CC(=O)N=C[C]=O + hydrogen atom ([H])	3.696
C-H	C=C(C)[CH]C(=O)N=CC=O + hydrogen atom ([H])	3.584
C-C	[CH]=NC(=O)CC(=C)C + formyl radical ([CH]=O)	3.574
C-N	C=C(C)C[C]=O + [N]=CC=O	3.302
C-C	[CH2]C(=C)C + O=[C]N=CC=O	2.177

## C=C(C)CC(=O)N=Cc1ccc(C)cc1

bond	radicals formed	bond dissociation enthalpy (eV)
C-H	C=C(C)CC(=O)N=Cc1[c]cc(C)cc1 + hydrogen atom ([H])	4.910
C-H	C=C(C)CC(=O)N=Cc1c[c]c(C)cc1 + hydrogen atom ([H])	4.909
C-H	[CH]=C(C)CC(=O)N=Cc1ccc(C)cc1 + hydrogen atom ([H])	4.874
C-C	[CH]=NC(=O)CC(=C)C + Cc1cc[c]cc1	4.730
C-C	C=C(C)CC(=O)N=Cc1cc[c]cc1 + methyl radical ([CH3])	4.502
C-C	C=[C]CC(=O)N=Cc1ccc(C)cc1 + methyl radical ([CH3])	4.373
C-H	C=C(C)CC(=O)N=[C]c1ccc(C)cc1 + hydrogen atom ([H])	4.302
C-C	C=[C]C + [CH2]C(=O)N=Cc1ccc(C)cc1	4.031
C-H	[CH2]C(=C)CC(=O)N=Cc1ccc(C)cc1 + hydrogen atom ([H])	3.849
C-H	[CH2]c1ccc(C=NC(=O)CC(=C)C)cc1 + hydrogen atom ([H])	3.828
C-H	C=C(C)[CH]C(=O)N=Cc1ccc(C)cc1 + hydrogen atom ([H])	3.578
C-N	C=C(C)C[C]=O + Cc1ccc(C=[N])cc1	3.405
C-C	[CH2]C(=C)C + Cc1ccc(C=N[C]=O)cc1	2.303

## C=CC=NC(=O)CBr

bond	radicals formed	bond dissociation enthalpy (eV)
C-H	[CH]=CC=NC(=O)CBr + hydrogen atom ([H])	4.865
C-C	vinyl radical ([CH]=C) + [CH]=NC(=O)CBr	4.642
C-H	C=[C]C=NC(=O)CBr + hydrogen atom ([H])	4.577
C-H	C=C[C]=NC(=O)CBr + hydrogen atom ([H])	4.276
C-H	C=CC=NC(=O)[CH]Br + hydrogen atom ([H])	4.005
C-N	C=CC=[N] + O=[C]CBr	3.347
C-Br	[CH2]C(=O)N=CC=C + bromine atom ([Br])	2.717
C-C	C=CC=N[C]=O + [CH2]Br	2.636